# Computed bond strengths of CC1CC2CN(C(F)(F)F)CC2O1 (gas phase, 298.15 K, machine-learned potential, ±0.6 kcal/mol)

bond: radicals formed | bond dissociation enthalpy (kcal/mol)
C-F: CC1CC2CN([C](F)F)CC2O1 + fluorine atom, [F] | 125.2
C-H: [CH2]C1CC2CN(C(F)(F)F)CC2O1 + hydrogen atom, [H] | 102.9
C-H: CC1C[C]2CN(C(F)(F)F)CC2O1 + hydrogen atom, [H] | 101.6
C-H: CC1[CH]C2CN(C(F)(F)F)CC2O1 + hydrogen atom, [H] | 99.9
C-N: CC1CC2C[N]CC2O1 + F[C](F)F | 97.0
C-H: CC1CC2CN(C(F)(F)F)C[C]2O1 + hydrogen atom, [H] | 97.0
C-H: CC1CC2[CH]N(C(F)(F)F)CC2O1 + hydrogen atom, [H] | 94.7
C-H: CC1CC2CN(C(F)(F)F)[CH]C2O1 + hydrogen atom, [H] | 94.4
C-H: C[C]1CC2CN(C(F)(F)F)CC2O1 + hydrogen atom, [H] | 94.0
C-C: methyl radical, [CH3] + FC(F)(F)N1CC2C[CH]OC2C1 | 87.8